Computed reaction thermochemistry (isolated molecules, 298.15 K, ±4 kJ/mol)

reaction	reaction enthalpy (kJ/mol)	ΔG (kJ/mol)	log10 K
CC(=O)Nc1c(B(O)O)ccc2ncncc12 + C ⇌ CC + O=CNc1c(B(O)O)ccc2ncncc12	34.6	33.0	-5.8
CC(=O)Nc1c(B(O)O)ccc2ncncc12 + O ⇌ CC(=O)O + Nc1c(B(O)O)ccc2ncncc12	-16.5	-22.7	4.0
CC(=O)Nc1c(B(O)O)ccc2ncncc12 + O[N+](=O)[O-] ⇌ CC(=O)Nc1c(B(O)O)c([N+](=O)[O-])cc2ncncc12 + O	-115.4	-108.6	19.0
CC(=O)Nc1c(B(O)O)ccc2ncncc12 + ClCl ⇌ O=C(CCl)Nc1c(B(O)O)ccc2ncncc12 + Cl	-109.9	-104.5	18.3
CC(=O)Nc1c(Br)cnc(N(C)C)c1C(C)(C)C + C ⇌ CC + CC(=O)Nc1c(Br)cnc(N(C)C)c1C(C)C	-16.6	-25.0	4.4
CC(=O)Nc1c(Br)cnc(N(C)C)c1C(C)(C)C + O[N+](=O)[O-] ⇌ CC(=O)Nc1c(Br)c([N+](=O)[O-])nc(N(C)C)c1C(C)(C)C + O	-102.7	-96.1	16.8
CC(=O)Nc1c(Br)cnc(N(C)C)c1C(C)(C)C + ClCl ⇌ CN(C)c1ncc(Br)c(NC(=O)CCl)c1C(C)(C)C + Cl	-110.0	-104.1	18.2
CC(=O)Nc1c(Br)cnc(N(C)C)c1C(C)(C)C + O ⇌ CC(=O)O + CN(C)c1ncc(Br)c(N)c1C(C)(C)C	-7.8	-16.6	2.9